## Conformers (calculated, isolated molecules, atoms numbered as in the SMILES, hydrogens last, from a machine-learned potential, ±0.4 kJ/mol)

### CNc1cnc2c(c1)S[C@@H]([N+](=O)[O-])C[C@@]2(C)C(=O)Nc1nccs1

| conformer | shape | ΔE (kJ/mol) |
| --- | --- | --- |
| 1 | C1-N2-C3-C4 165°; S9-C10-N11-O12 46°; C14-C15-C17-O18 -20°; C15-C17-N19-C20 178°; C17-N19-C20-N21 180°; hydrogen bond N19-H···N5 2.00 Å | 0.00 |
| 2 | C1-N2-C3-C4 16°; S9-C10-N11-O12 46°; C14-C15-C17-O18 -19°; C15-C17-N19-C20 177°; C17-N19-C20-N21 -179°; hydrogen bond N19-H···N5 2.00 Å | 1.92 |
| 3 | C1-N2-C3-C4 167°; S9-C10-N11-O12 8°; C14-C15-C17-O18 -13°; C15-C17-N19-C20 178°; C17-N19-C20-N21 177°; hydrogen bond N19-H···N5 1.92 Å | 13.10 |
| 4 | C1-N2-C3-C4 -166°; S9-C10-N11-O12 8°; C14-C15-C17-O18 -12°; C15-C17-N19-C20 178°; C17-N19-C20-N21 178°; hydrogen bond N19-H···N5 1.93 Å | 13.23 |
| 5 | C1-N2-C3-C4 -16°; S9-C10-N11-O12 9°; C14-C15-C17-O18 -13°; C15-C17-N19-C20 178°; C17-N19-C20-N21 177°; hydrogen bond N19-H···N5 1.92 Å | 15.27 |

### CNc1cnc2c(c1)S[C@@H]([N+](=O)[O-])C[C@]2(C)C(=O)Nc1nccs1

| conformer | shape | ΔE (kJ/mol) |
| --- | --- | --- |
| 1 | C1-N2-C3-C4 -166°; S9-C10-N11-O12 -52°; C14-C15-C17-O18 7°; C15-C17-N19-C20 -180°; C17-N19-C20-N21 -178°; hydrogen bond N19-H···N5 2.11 Å | 0.00 |
| 2 | C1-N2-C3-C4 15°; S9-C10-N11-O12 77°; C14-C15-C17-O18 22°; C15-C17-N19-C20 -176°; C17-N19-C20-N21 179° | 0.65 |
| 3 | C1-N2-C3-C4 -168°; S9-C10-N11-O12 -161°; C14-C15-C17-O18 12°; C15-C17-N19-C20 -178°; C17-N19-C20-N21 -177°; hydrogen bond N19-H···N5 1.92 Å | 4.67 |
| 4 | C1-N2-C3-C4 16°; S9-C10-N11-O12 21°; C14-C15-C17-O18 11°; C15-C17-N19-C20 -178°; C17-N19-C20-N21 -177°; hydrogen bond N19-H···N5 1.93 Å | 6.16 |

### C[C@@H](C(=O)O[C@]12CCCO[C@@H]1CCCO2)c1nnoc1N

| conformer | shape | ΔE (kJ/mol) |
| --- | --- | --- |
| 1 | C1-C2-C3-O4 44°; C2-C3-O5-C6 -165°; C3-O5-C6-C7 -65°; C1-C2-C16-N17 116°; O19-C20-N21-H39 155°; O5 on C6 axial; O15 on C6 equatorial; C12 on C11 equatorial; O5 on C6 axial; C7 on C6 equatorial; O10 on C11 equatorial; hydrogen bond N21-H···O4 2.06 Å | 0.00 |
| 2 | C1-C2-C3-O4 40°; C2-C3-O5-C6 -163°; C3-O5-C6-C7 -67°; C1-C2-C16-N17 112°; O19-C20-N21-H39 20°; hydrogen bond N21-H···O4 2.06 Å | 19.01 |
| 3 | C1-C2-C3-O4 -18°; C2-C3-O5-C6 175°; C3-O5-C6-C7 -63°; C1-C2-C16-N17 -19°; O19-C20-N21-H39 -137°; hydrogen bond N21-H···O10 2.21 Å | 19.59 |
| 4 | C1-C2-C3-O4 -142°; C2-C3-O5-C6 163°; C3-O5-C6-C7 53°; C1-C2-C16-N17 -3°; O19-C20-N21-H39 -23°; O5 on C6 axial; O15 on C6 equatorial; C12 on C11 equatorial; O5 on C6 axial; C7 on C6 equatorial; O10 on C11 equatorial; hydrogen bond N21-H···O4 2.15 Å | 27.35 |

### C[C@@H](C(=O)O[C@]12CCCO[C@H]1CCCO2)c1nnoc1N

| conformer | shape | ΔE (kJ/mol) |
| --- | --- | --- |
| 1 | C1-C2-C3-O4 42°; C2-C3-O5-C6 -166°; C3-O5-C6-C7 -61°; C1-C2-C16-N17 114°; O19-C20-N21-H39 19°; hydrogen bond N21-H···O4 2.06 Å | 0.00 |
| 2 | C1-C2-C3-O4 21°; C2-C3-O5-C6 -167°; C3-O5-C6-C7 53°; C1-C2-C16-N17 -10°; O19-C20-N21-H39 -149° | 0.85 |
| 3 | C1-C2-C3-O4 -163°; C2-C3-O5-C6 177°; C3-O5-C6-C7 -62°; C1-C2-C16-N17 -7°; O19-C20-N21-H39 -17°; hydrogen bond N21-H···O4 2.06 Å | 5.50 |
| 4 | C1-C2-C3-O4 35°; C2-C3-O5-C6 -154°; C3-O5-C6-C7 -69°; C1-C2-C16-N17 115°; O19-C20-N21-H39 156°; hydrogen bond N21-H···O4 2.08 Å | 7.97 |
| 5 | C1-C2-C3-O4 36°; C2-C3-O5-C6 -164°; C3-O5-C6-C7 -67°; C1-C2-C16-N17 92°; O19-C20-N21-H39 -27°; hydrogen bond N21-H···O4 2.10 Å | 12.36 |